# Calculated interaction energies (isolated molecules, molecules kept rigid in the shapes that they have in contact, zero with the same shapes far apart, from a machine-learned potential, ±0.4 kJ/mol)

## ammonia, N and chlorine, ClCl, N···Cl

| distance (Å) | interaction energy (kJ/mol) |
| --- | --- |
| 2.24 | -8 |
| 2.44 | -19 |
| 2.64 | -21 |
| 2.84 | -20 |
| 3.04 | -17 |
| 3.34 | -13 |
| 3.64 | -9 |
| 4.14 | -5 |
| 4.64 | -3 |
| 5.64 | -1 |
| 6.64 | 0 |
| 8.64 | 0 |

## CS[C@@H]1CC1=O and trimethylamine, CN(C)C, C···N

| distance (Å) | interaction energy (kJ/mol) |
| --- | --- |
| 2.42 | -16 |
| 2.62 | -25 |
| 2.82 | -27 |
| 3.02 | -26 |
| 3.22 | -23 |
| 3.52 | -18 |
| 3.82 | -14 |
| 4.32 | -9 |
| 4.82 | -6 |
| 5.82 | -2 |
| 6.82 | -1 |
| 8.82 | 0 |

## CSCC#CN and formaldehyde, C=O, H···O

| distance (Å) | interaction energy (kJ/mol) |
| --- | --- |
| 1.71 | -14 |
| 1.91 | -27 |
| 2.11 | -30 |
| 2.31 | -28 |
| 2.51 | -25 |
| 2.81 | -20 |
| 3.11 | -16 |
| 3.61 | -11 |
| 4.11 | -7 |
| 5.11 | -3 |
| 6.11 | -2 |
| 8.11 | -1 |

## O[C@@H](S)C1CC1 and methyl formate, COC=O, H···O

| distance (Å) | interaction energy (kJ/mol) |
| --- | --- |
| 1.51 | -8 |
| 1.71 | -26 |
| 1.91 | -29 |
| 2.11 | -28 |
| 2.31 | -24 |
| 2.61 | -18 |
| 2.91 | -13 |
| 3.41 | -8 |
| 3.91 | -5 |
| 4.91 | -2 |
| 5.91 | -1 |
| 7.91 | -1 |